**Calculated reaction enthalpies from bond strengths (gas phase, 298.15 K, bond dissociation enthalpies in kcal/mol, machine-learned potential, ±0.5 kcal/mol)**

CC(=O)[SiH2]CS + OO (hydrogen peroxide) → CO (methanol) + O=C(O)[SiH2]CS; broken C-C in CC(=O)[SiH2]CS 76.7, O-O in OO (hydrogen peroxide) 50.1; formed C-O in CO (methanol) 91.8, C-O in O=C(O)[SiH2]CS 103.2; ΔH 126.8 - 195.0 = -68.2 kcal/mol

CC(C)C[SiH2]F + Cl (hydrogen chloride) → CCl (chloromethane) + CCC[SiH2]F; broken C-C in CC(C)C[SiH2]F 85.6, Cl-H in Cl (hydrogen chloride) 103.0; formed C-Cl in CCl (chloromethane) 83.6, C-H in CCC[SiH2]F 96.4; ΔH 188.6 - 180.0 = 8.6 kcal/mol

COC[SiH2]C(N)=O + ClCl (chlorine) → Cl (hydrogen chloride) + NC(=O)[SiH2]COCCl; broken H-C in COC[SiH2]C(N)=O 97.2, Cl-Cl in ClCl (chlorine) 57.8; formed H-Cl in Cl (hydrogen chloride) 103.0, C-Cl in NC(=O)[SiH2]COCCl 83.9; ΔH 155.0 - 186.9 = -31.9 kcal/mol